**Conformers (computed, gas phase, atoms numbered as in the SMILES, hydrogens last, ±0.004 eV)**

C[C@@H]1CC[C@@H]2CSc3occc3[C@@H]2C[C@@H]1CO:

conformer: shape | relative energy (eV)
1: C14-C15-C16-O17 179°; C15-C16-O17-H37 -177° | 0.000
2: C14-C15-C16-O17 67°; C15-C16-O17-H37 -173° | 0.002
3: C14-C15-C16-O17 67°; C15-C16-O17-H37 -175° | 0.012
4: C14-C15-C16-O17 175°; C15-C16-O17-H37 65° | 0.028
5: C14-C15-C16-O17 69°; C15-C16-O17-H37 -73° | 0.043

C[C@@H]1CC[C@@H]2CSc3occc3[C@H]2C[C@@H]1CO:

1: C14-C15-C16-O17 169°; C15-C16-O17-H37 -179° | 0.000
2: C14-C15-C16-O17 61°; C15-C16-O17-H37 56° | 0.029
3: C14-C15-C16-O17 59°; C15-C16-O17-H37 -69° | 0.029
4: C14-C15-C16-O17 61°; C15-C16-O17-H37 63° | 0.030
5: C14-C15-C16-O17 57°; C15-C16-O17-H37 63° | 0.070

C[C@@H]1CC[C@@H]2CSc3occc3[C@H]2C[C@H]1CO:

1: C14-C15-C16-O17 -66°; C15-C16-O17-H37 179° | 0.000
2: C14-C15-C16-O17 59°; C15-C16-O17-H37 180° | 0.029
3: C14-C15-C16-O17 -177°; C15-C16-O17-H37 -178° | 0.062
4: C14-C15-C16-O17 -61°; C15-C16-O17-H37 -72° | 0.111
5: C14-C15-C16-O17 -148°; C15-C16-O17-H37 177° | 0.184

C[C@@H]1CC[C@@H]2N[C@@H](S(=O)(=O)N[C@@H]3CNC[C@@H](N)C3)C[C@@H]2N1:

1: N6-C7-S8-O9 59°; C7-S8-N11-C12 -166°; S8-N11-C12-C13 -90°; C15-C16-N17-H41 69°; C1 on C2 equatorial; N6 on C5 axial; C19 on C20 equatorial; N11 on C12 axial; N17 on C16 equatorial | 0.000
2: N6-C7-S8-O9 69°; C7-S8-N11-C12 -109°; S8-N11-C12-C13 -82°; C15-C16-N17-H41 169°; C1 on C2 equatorial; N6 on C5 axial; C19 on C20 equatorial; N11 on C12 equatorial; N17 on C16 axial | 0.086
3: N6-C7-S8-O9 77°; C7-S8-N11-C12 94°; S8-N11-C12-C13 -148°; C15-C16-N17-H41 41°; C1 on C2 equatorial; N6 on C5 axial; C19 on C20 equatorial; N11 on C12 equatorial; N17 on C16 axial | 0.124
4: N6-C7-S8-O9 -173°; C7-S8-N11-C12 -96°; S8-N11-C12-C13 58°; C15-C16-N17-H41 35°; C1 on C2 equatorial; N6 on C5 axial; C19 on C20 equatorial; N11 on C12 equatorial; N17 on C16 axial | 0.160
5: N6-C7-S8-O9 77°; C7-S8-N11-C12 88°; S8-N11-C12-C13 -154°; C15-C16-N17-H41 -55°; C1 on C2 equatorial; N6 on C5 axial; C19 on C20 equatorial; N11 on C12 equatorial; N17 on C16 axial | 0.177

C[C@@H]1CC[C@@H]2N[C@@H](S(=O)(=O)N[C@@H]3CNC[C@@H](N)C3)C[C@H]2N1:

1: N6-C7-S8-O9 -174°; C7-S8-N11-C12 -90°; S8-N11-C12-C13 -94°; C15-C16-N17-H41 -60° | 0.000
2: N6-C7-S8-O9 74°; C7-S8-N11-C12 68°; S8-N11-C12-C13 -111°; C15-C16-N17-H41 -61° | 0.060
3: N6-C7-S8-O9 172°; C7-S8-N11-C12 74°; S8-N11-C12-C13 -106°; C15-C16-N17-H41 71° | 0.117
4: N6-C7-S8-O9 -180°; C7-S8-N11-C12 105°; S8-N11-C12-C13 -145°; C15-C16-N17-H41 -75° | 0.130
5: N6-C7-S8-O9 59°; C7-S8-N11-C12 -73°; S8-N11-C12-C13 -140°; C15-C16-N17-H41 64° | 0.216

C[C@@H]1CC[C@@H]2N[C@H](S(=O)(=O)N[C@@H]3CNC[C@H](N)C3)C[C@H]2N1:

1: N6-C7-S8-O9 169°; C7-S8-N11-C12 81°; S8-N11-C12-C13 -65°; C15-C16-N17-H41 53°; C1 on C2 axial; N6 on C5 equatorial; C19 on C20 equatorial; N11 on C12 axial; N17 on C16 axial; hydrogen bond N11-H···N17 1.99 Å | 0.000
2: N6-C7-S8-O9 -85°; C7-S8-N11-C12 155°; S8-N11-C12-C13 -167°; C15-C16-N17-H41 70°; C1 on C2 axial; N6 on C5 equatorial; C19 on C20 equatorial; N11 on C12 axial; N17 on C16 axial; hydrogen bond N11-H···N17 2.04 Å | 0.066
3: N6-C7-S8-O9 -180°; C7-S8-N11-C12 155°; S8-N11-C12-C13 -167°; C15-C16-N17-H41 70°; C1 on C2 axial; N6 on C5 equatorial; C19 on C20 equatorial; N11 on C12 axial; N17 on C16 axial; hydrogen bond N11-H···N17 2.08 Å | 0.071
4: N6-C7-S8-O9 57°; C7-S8-N11-C12 97°; S8-N11-C12-C13 -150°; C15-C16-N17-H41 -174° | 0.180
5: N6-C7-S8-O9 175°; C7-S8-N11-C12 47°; S8-N11-C12-C13 -174°; C15-C16-N17-H41 176°; C1 on C2 axial; N6 on C5 equatorial; C19 on C20 equatorial; N11 on C12 axial; N17 on C16 axial | 0.236